Reaction enthalpies from bond strengths (calculated, gas phase, 298.15 K, bond dissociation enthalpies in kJ/mol, from a machine-learned potential, ±2 kJ/mol):

CSCC(=O)NCS + hydrogen peroxide, OO → CSCO + O=C(O)NCS: ΔH -271.6 kJ/mol
  broken: C-C in CSCC(=O)NCS 348.4, O-O in hydrogen peroxide, OO 209.5
  formed: C-O in CSCO 368.4, C-O in O=C(O)NCS 461.1